Acidities of CN(C)c1cnccc1CN (calculated, gas phase, 298.15 K, machine-learned potential, ±2 kJ/mol)

ion formed: atom, deprotonation enthalpy (kJ/mol)
CN(C)c1cnccc1C[NH-]: N, 1601.0